Computed reaction enthalpies from bond strengths (isolated molecules, 298.15 K, bond dissociation enthalpies in kJ/mol, machine-learned potential, ±1.8 kJ/mol)

CC(C)CO + BrBr (bromine) → CBr (bromomethane) + CC(Br)CO
Broken: C-C in CC(C)CO 371.3, Br-Br in BrBr (bromine) 192.5
Formed: C-Br in CBr (bromomethane) 293.5, C-Br in CC(Br)CO 304.9
ΔH = 563.8 - 598.4 = -34.6 kJ/mol

CN(C)CO + F (hydrogen fluoride) → CF (fluoromethane) + CNCO
Broken: C-N in CN(C)CO 331.8, F-H in F (hydrogen fluoride) 570.3
Formed: C-F in CF (fluoromethane) 461.5, N-H in CNCO 399.9
ΔH = 902.1 - 861.4 = 40.7 kJ/mol